Geometry and vibrations of c1ccc(C[C@@H]2CCCCC[C@@H]3OCCCN[C@H]23)nc1, C17H26N2O, computed (gas phase, Å, at the energy minimum)

46
C17H26N2O
H 3.2464 -0.7896 1.5390
O 1.5842 2.0411 -0.7907
C 0.7293 0.9772 -1.2052
C -1.1114 -0.3108 -3.2817
C -0.8356 -0.8468 -0.2732
H -3.3604 0.3289 1.1687
C -2.9115 1.3209 3.0236
H 1.2824 -1.6717 0.6054
H -2.2400 -2.0498 0.8072
H 1.8127 -0.2602 2.4235
H -1.5779 0.4271 -2.6254
H 3.6805 1.4745 1.7263
C -0.6006 -1.9488 -1.3268
H -1.6917 -0.2775 -4.2067
H 3.3083 0.8771 -0.8220
N -0.7773 -0.4699 3.1657
C 2.8392 1.6737 -0.2375
H 3.4523 2.5695 -0.3265
H -3.7402 2.0121 2.9646
H -0.5994 -2.1989 1.4192
H 0.4679 -2.1018 -1.4662
H 0.7380 -0.5550 -4.3456
H 1.9966 1.9491 1.6830
H 2.1483 0.8358 -2.7829
C -1.6190 -0.4933 2.1258
H -0.9841 -2.8952 -0.9382
H 1.6893 -0.7158 -2.1412
H -0.9210 -2.4493 -3.3898
H -1.6394 -0.1911 -0.6220
H 0.2459 1.1043 -4.0992
H -2.1577 2.0599 4.9082
H -0.1834 1.5096 -1.4828
H -2.3520 -1.8821 -2.5595
C -2.7008 0.3848 2.0242
C 0.3131 0.1305 -3.6075
C 2.3429 -0.1815 1.4679
C -2.0367 1.3501 4.1033
H -0.2950 0.4220 4.9522
C 0.3839 0.0559 -0.0178
C 2.7283 1.2795 1.2292
C -0.9949 0.4348 4.1263
C -1.2796 -1.7013 -2.6777
C -1.3322 -1.4867 1.0377
N 1.5569 -0.7300 0.3625
H 0.1017 0.7348 0.7968
C 1.2936 0.2541 -2.4343

Frequencies (harmonic, cm-1): 25, 45, 49, 94, 102, 122, 138, 146, 193, 218, 243, 252, 299, 304, 329, 333, 338, 370, 382, 408, 412, 451, 491, 524, 547, 557, 611, 624, 639, 677, 732, 758, 762, 772, 800, 816, 824, 845, 877, 893, 902, 913, 915, 925, 970, 982, 983, 989, 1008, 1010, 1012, 1018, 1043, 1068, 1072, 1081, 1095, 1117, 1130, 1139, 1141, 1144, 1153, 1164, 1172, 1186, 1205, 1220, 1242, 1256, 1266, 1277, 1289, 1291, 1308, 1314, 1323, 1324, 1335, 1338, 1358, 1363, 1370, 1382, 1388, 1392, 1397, 1405, 1412, 1414, 1416, 1428, 1468, 1483, 1485, 1486, 1494, 1496, 1499, 1506, 1507, 1514, 1526, 1533, 1618, 1641, 2990, 2998, 3011, 3018, 3024, 3028, 3032, 3033, 3039, 3042, 3047, 3051, 3054, 3056, 3057, 3073, 3089, 3090, 3093, 3100, 3121, 3170, 3180, 3196, 3212, 3538
Zero-point energy: 11.260 eV
Entropy at 298.15 K (vibrations below 60 cm^-1 counted as 60): 557.7 J/(mol K)
Rotational constants (GHz): 0.476, 0.271, 0.210